## Bonds broken and formed, calculated (gas phase, 298.15 K, bond dissociation enthalpies in kJ/mol, ±2 kJ/mol)

CCC1NC1c1ccncc1 + CCl -> CC1NC1c1ccncc1 + CCCl: ΔH -7.7 kJ/mol
  broken: C-C in CCC1NC1c1ccncc1 403.9, C-Cl in CCl 349.7
  formed: C-C in CC1NC1c1ccncc1 407.1, C-Cl in CCCl 354.2